## Enthalpies of isomers of C11H12O4, computed (isolated molecules, 298.15 K, ±0.2 kcal/mol)

isomer: relative enthalpy (kcal/mol)
C=C(CO/C=C/OC(C)=O)c1ccco1: 0.6
C=C(CO/C=C\OC(C)=O)c1ccco1: 0.0